## Calculated conformers (gas phase, atoms numbered as in the SMILES, hydrogens last, from a machine-learned potential, ±0.4 kJ/mol)

### Cc1ccc(-c2ccnc(C=O)n2)cc1

conformer: shape | ΔE (kJ/mol)
1: C4-C5-C6-C7 164°; N9-C10-C11-O12 -178° | 0.0
2: C4-C5-C6-C7 159°; N9-C10-C11-O12 0° | 2.0

### CCCC(=O)/C=C/CF

1: C1-C2-C3-C4 180°; C2-C3-C4-O5 0°; C3-C4-C6-C7 -179°; C6-C7-C8-F9 -1° | 0.0
2: C1-C2-C3-C4 72°; C2-C3-C4-O5 9°; C3-C4-C6-C7 -179°; C6-C7-C8-F9 1° | 0.1
3: C1-C2-C3-C4 -64°; C2-C3-C4-O5 109°; C3-C4-C6-C7 176°; C6-C7-C8-F9 0° | 3.0
4: C1-C2-C3-C4 -72°; C2-C3-C4-O5 -8°; C3-C4-C6-C7 2°; C6-C7-C8-F9 1° | 3.4
5: C1-C2-C3-C4 -180°; C2-C3-C4-O5 -2°; C3-C4-C6-C7 2°; C6-C7-C8-F9 127° | 4.1

### OC/N=C\C=C\Cc1ccccc1

1: H14-O1-C2-N3 -5°; O1-C2-N3-C4 -178°; N3-C4-C5-C6 180°; C5-C6-C7-C8 0°; C6-C7-C8-C9 89° | 0.0
2: H14-O1-C2-N3 19°; O1-C2-N3-C4 171°; N3-C4-C5-C6 -180°; C5-C6-C7-C8 121°; C6-C7-C8-C9 -55° | 2.5
3: H14-O1-C2-N3 3°; O1-C2-N3-C4 179°; N3-C4-C5-C6 179°; C5-C6-C7-C8 119°; C6-C7-C8-C9 94° | 3.0
4: H14-O1-C2-N3 59°; O1-C2-N3-C4 70°; N3-C4-C5-C6 178°; C5-C6-C7-C8 3°; C6-C7-C8-C9 89° | 6.8
5: H14-O1-C2-N3 60°; O1-C2-N3-C4 67°; N3-C4-C5-C6 177°; C5-C6-C7-C8 -119°; C6-C7-C8-C9 80° | 7.6

### CSCC(=O)c1ccc(N[C@@H]2C[C@@H]3C[C@@H]3C2)c(Cl)c1/C=N\O

1: C1-S2-C3-C4 173°; S2-C3-C4-O5 130°; C3-C4-C6-C7 148°; C8-C9-N10-C11 -10°; C9-N10-C11-C12 -164° | 0.0
2: C1-S2-C3-C4 57°; S2-C3-C4-O5 -125°; C3-C4-C6-C7 -149°; C8-C9-N10-C11 12°; C9-N10-C11-C12 -171° | 0.9
3: C1-S2-C3-C4 -70°; S2-C3-C4-O5 17°; C3-C4-C6-C7 -46°; C8-C9-N10-C11 12°; C9-N10-C11-C12 -81° | 1.2

### O=C(O)CNC(=O)NCO

1: O1-C2-O3-H11 0°; O1-C2-C4-N5 8°; C2-C4-N5-C6 86°; C4-N5-C6-O7 13°; N5-C6-N8-C9 -172° | 0.0
2: O1-C2-O3-H11 2°; O1-C2-C4-N5 -166°; C2-C4-N5-C6 68°; C4-N5-C6-O7 10°; N5-C6-N8-C9 -173° | 5.7
3: O1-C2-O3-H11 1°; O1-C2-C4-N5 -7°; C2-C4-N5-C6 -78°; C4-N5-C6-O7 -14°; N5-C6-N8-C9 13°; hydrogen bond N5-H···O10 2.14 Å | 5.9
4: O1-C2-O3-H11 0°; O1-C2-C4-N5 3°; C2-C4-N5-C6 -162°; C4-N5-C6-O7 164°; N5-C6-N8-C9 -171°; hydrogen bond O10-H···O7 2.25 Å | 8.8

### Nc1ccc(O)cc1[C@@](O)(C#Cc1nccnn1)c1ccnnn1

1: H25-N1-C2-C3 14°; C4-C5-O6-H29 -2°; C7-C8-C9-O10 -125°; C8-C9-O10-H31 -156°; C8-C9-C19-C20 -38°; hydrogen bond N1-H···O10 2.13 Å; hydrogen bond O10-H···N24 2.07 Å | 0.0
2: H25-N1-C2-C3 -6°; C4-C5-O6-H29 -177°; C7-C8-C9-O10 125°; C8-C9-O10-H31 50°; C8-C9-C19-C20 108° | 0.9
3: H25-N1-C2-C3 117°; C4-C5-O6-H29 -1°; C7-C8-C9-O10 123°; C8-C9-O10-H31 51°; C8-C9-C19-C20 104° | 3.4
4: H25-N1-C2-C3 147°; C4-C5-O6-H29 0°; C7-C8-C9-O10 13°; C8-C9-O10-H31 74°; C8-C9-C19-C20 99°; hydrogen bond N1-H···N24 2.10 Å | 13.3